Computed conformers (isolated molecules, atoms numbered as in the SMILES, hydrogens last, machine-learned potential, ±0.4 kJ/mol)

**C=CCN(C)C(=O)CC#N**

| conformer | shape | relative energy (kJ/mol) |
| --- | --- | --- |
| 1 | C1-C2-C3-N4 5°; C2-C3-N4-C5 87°; C3-N4-C6-O7 173°; N4-C6-C8-C9 -70° | 0.0 |
| 2 | C1-C2-C3-N4 -116°; C2-C3-N4-C5 68°; C3-N4-C6-O7 177°; N4-C6-C8-C9 65° | 2.7 |
| 3 | C1-C2-C3-N4 -117°; C2-C3-N4-C5 73°; C3-N4-C6-O7 -6°; N4-C6-C8-C9 -68° | 2.8 |
| 4 | C1-C2-C3-N4 9°; C2-C3-N4-C5 80°; C3-N4-C6-O7 -6°; N4-C6-C8-C9 -65° | 3.0 |
| 5 | C1-C2-C3-N4 9°; C2-C3-N4-C5 81°; C3-N4-C6-O7 4°; N4-C6-C8-C9 60° | 3.7 |

**CNCc1cnc(Br)o1**

| conformer | shape | relative energy (kJ/mol) |
| --- | --- | --- |
| 1 | C1-N2-C3-C4 -59°; N2-C3-C4-C5 115° | 0.0 |
| 2 | C1-N2-C3-C4 -62°; N2-C3-C4-C5 -95° | 3.8 |
| 3 | C1-N2-C3-C4 80°; N2-C3-C4-C5 19° | 3.8 |
| 4 | C1-N2-C3-C4 74°; N2-C3-C4-C5 -113° | 4.0 |
| 5 | C1-N2-C3-C4 -180°; N2-C3-C4-C5 110° | 4.4 |

**CC(=O)N[C@@H]1CC(=O)N(Br)C1**

| conformer | shape | relative energy (kJ/mol) |
| --- | --- | --- |
| 1 | C1-C2-N4-C5 -176°; C2-N4-C5-C6 -173° | 0.0 |
| 2 | C1-C2-N4-C5 173°; C2-N4-C5-C6 -82° | 2.4 |
| 3 | C1-C2-N4-C5 177°; C2-N4-C5-C6 -172° | 2.8 |
| 4 | C1-C2-N4-C5 -177°; C2-N4-C5-C6 58° | 5.1 |
| 5 | C1-C2-N4-C5 174°; C2-N4-C5-C6 -114° | 5.7 |

**C#CC[C@@H](C=C)OC/C=C\C(N)=O**

| conformer | shape | relative energy (kJ/mol) |
| --- | --- | --- |
| 1 | C2-C3-C4-C5 60°; C3-C4-C5-C6 108°; C3-C4-O7-C8 158°; C4-O7-C8-C9 178°; O7-C8-C9-C10 179° | 0.0 |
| 2 | C2-C3-C4-C5 174°; C3-C4-C5-C6 -124°; C3-C4-O7-C8 165°; C4-O7-C8-C9 -177°; O7-C8-C9-C10 176° | 0.4 |
| 3 | C2-C3-C4-C5 60°; C3-C4-C5-C6 110°; C3-C4-O7-C8 157°; C4-O7-C8-C9 -78°; O7-C8-C9-C10 172° | 3.2 |
| 4 | C2-C3-C4-C5 63°; C3-C4-C5-C6 124°; C3-C4-O7-C8 80°; C4-O7-C8-C9 74°; O7-C8-C9-C10 -126° | 5.4 |
| 5 | C2-C3-C4-C5 69°; C3-C4-C5-C6 -114°; C3-C4-O7-C8 86°; C4-O7-C8-C9 -179°; O7-C8-C9-C10 -80°; hydrogen bond N12-H···O7 2.04 Å | 7.3 |

**C=C[C@@H](C[C@H](C=C)P(C)C)c1ccccc1**

| conformer | shape | relative energy (kJ/mol) |
| --- | --- | --- |
| 1 | C1-C2-C3-C4 117°; C2-C3-C4-C5 -62°; C3-C4-C5-C6 -61°; C4-C5-C6-C7 128°; C4-C5-P8-C9 -167° | 0.0 |
| 2 | C1-C2-C3-C4 -3°; C2-C3-C4-C5 -179°; C3-C4-C5-C6 -170°; C4-C5-C6-C7 -19°; C4-C5-P8-C9 175° | 1.9 |
| 3 | C1-C2-C3-C4 114°; C2-C3-C4-C5 -66°; C3-C4-C5-C6 -71°; C4-C5-C6-C7 -15°; C4-C5-P8-C9 45° | 6.1 |
| 4 | C1-C2-C3-C4 114°; C2-C3-C4-C5 -171°; C3-C4-C5-C6 -77°; C4-C5-C6-C7 132°; C4-C5-P8-C9 -170° | 7.2 |
| 5 | C1-C2-C3-C4 115°; C2-C3-C4-C5 -166°; C3-C4-C5-C6 -66°; C4-C5-C6-C7 138°; C4-C5-P8-C9 82° | 7.5 |

**C=C[C@H](C[C@H](C=C)P(C)C)c1ccccc1**

| conformer | shape | relative energy (kJ/mol) |
| --- | --- | --- |
| 1 | C1-C2-C3-C4 2°; C2-C3-C4-C5 177°; C3-C4-C5-C6 -65°; C4-C5-C6-C7 128°; C4-C5-P8-C9 -68° | 0.0 |
| 2 | C1-C2-C3-C4 -113°; C2-C3-C4-C5 179°; C3-C4-C5-C6 -63°; C4-C5-C6-C7 125°; C4-C5-P8-C9 -69° | 0.7 |
| 3 | C1-C2-C3-C4 3°; C2-C3-C4-C5 176°; C3-C4-C5-C6 -63°; C4-C5-C6-C7 134°; C4-C5-P8-C9 -176° | 1.2 |
| 4 | C1-C2-C3-C4 -115°; C2-C3-C4-C5 62°; C3-C4-C5-C6 -169°; C4-C5-C6-C7 134°; C4-C5-P8-C9 -174° | 7.2 |